Vibrations, computed (gas phase, harmonic):

CC(C)(CCN)c1ccncc1, C10H16N2:

Vibrational wavenumbers, cm⁻¹: 46, 63, 75, 146, 182, 229, 246, 253, 298, 325, 330, 347, 352, 388, 450, 481, 540, 594, 678, 730, 763, 787, 835, 862, 886, 888, 950, 960, 982, 993, 1005, 1011, 1035, 1068, 1095, 1103, 1114, 1142, 1151, 1206, 1236, 1249, 1269, 1275, 1323, 1348, 1358, 1361, 1402, 1422, 1438, 1443, 1486, 1494, 1499, 1510, 1523, 1527, 1533, 1600, 1645, 1660, 2994, 3022, 3031, 3037, 3066, 3086, 3107, 3112, 3116, 3120, 3168, 3170, 3193, 3213, 3499, 3586
Zero-point energy: 155.4 kcal/mol
Entropy at 298.15 K (vibrations below 60 cm^-1 counted as 60): 453.2 J/(mol K)
Rotational constants (GHz): 1.288, 0.654, 0.565

C=Cc1ccc([N+](=O)[O-])[nH]1, C6H6N2O2:

Vibrational wavenumbers, cm⁻¹: 63, 108, 139, 149, 264, 277, 426, 478, 541, 546, 580, 603, 680, 734, 758, 809, 820, 891, 914, 979, 1005, 1008, 1056, 1060, 1164, 1259, 1298, 1322, 1395, 1415, 1475, 1489, 1525, 1575, 1594, 1688, 3154, 3185, 3250, 3257, 3285, 3661
Zero-point energy: 74.2 kcal/mol
Entropy at 298.15 K (vibrations below 60 cm^-1 counted as 60): 386.6 J/(mol K)
Rotational constants (GHz): 3.160, 0.872, 0.684

CNc1ccc(Cl)c2cc3cc(Br)ccc3cc12, C15H11BrClN:

Vibrational wavenumbers, cm⁻¹: 42, 80, 85, 97, 120, 165, 178, 204, 234, 250, 263, 312, 330, 352, 365, 382, 410, 447, 468, 492, 516, 555, 585, 598, 626, 640, 668, 707, 749, 758, 778, 806, 820, 826, 872, 889, 917, 924, 941, 953, 976, 1014, 1077, 1096, 1138, 1154, 1168, 1179, 1197, 1238, 1254, 1302, 1310, 1324, 1356, 1380, 1410, 1434, 1448, 1463, 1469, 1492, 1499, 1522, 1540, 1587, 1608, 1617, 1659, 1671, 2998, 3087, 3140, 3180, 3183, 3198, 3201, 3204, 3212, 3222, 3614
Zero-point energy: 137.6 kcal/mol
Entropy at 298.15 K (vibrations below 60 cm^-1 counted as 60): 521.3 J/(mol K)
Rotational constants (GHz): 0.564, 0.135, 0.109

C[C@H](O)c1ccc(Oc2cccc3nc(O)cnc23)nn1, C14H12N4O3:

Vibrational wavenumbers, cm⁻¹: 22, 28, 49, 55, 88, 117, 147, 182, 214, 249, 255, 282, 307, 315, 347, 381, 398, 438, 448, 470, 480, 488, 504, 525, 551, 558, 560, 585, 616, 651, 664, 695, 726, 747, 763, 782, 790, 835, 850, 864, 888, 915, 928, 930, 991, 997, 1000, 1034, 1066, 1069, 1090, 1119, 1125, 1148, 1172, 1205, 1208, 1226, 1259, 1269, 1280, 1288, 1335, 1359, 1383, 1390, 1390, 1409, 1410, 1447, 1458, 1480, 1501, 1508, 1520, 1550, 1607, 1628, 1640, 1647, 1668, 2999, 3041, 3122, 3138, 3187, 3195, 3196, 3212, 3219, 3222, 3683, 3777
Zero-point energy: 156.6 kcal/mol
Entropy at 298.15 K (vibrations below 60 cm^-1 counted as 60): 551.2 J/(mol K)
Rotational constants (GHz): 0.520, 0.191, 0.161